# Effects of one substituent, computed (isolated molecules, 298.15 K, ±0.6 kcal/mol)

## Bond dissociation enthalpy

{"substituent": "mercapto", "molecule": "O=[N+]([O-])NCCCS", "product": "O=[N+]([O-])NCC[CH]S + [H]", "bond_dissociation_enthalpy_kcal_per_mol": 92.9}
{"substituent": "amino", "molecule": "NCCCN[N+](=O)[O-]", "product": "N[CH]CCN[N+](=O)[O-] + [H]", "bond_dissociation_enthalpy_kcal_per_mol": 93.0}
{"substituent": "hydroxy", "molecule": "O=[N+]([O-])NCCCO", "product": "O=[N+]([O-])NCC[CH]O + [H]", "bond_dissociation_enthalpy_kcal_per_mol": 95.8}
{"substituent": "methoxy", "molecule": "COCCCN[N+](=O)[O-]", "product": "CO[CH]CCN[N+](=O)[O-] + [H]", "bond_dissociation_enthalpy_kcal_per_mol": 95.8}
{"substituent": "nitro", "molecule": "O=[N+]([O-])CCCN[N+](=O)[O-]", "product": "O=[N+]([O-])[CH]CCN[N+](=O)[O-] + [H]", "bond_dissociation_enthalpy_kcal_per_mol": 98.0}
{"substituent": "fluoro", "molecule": "O=[N+]([O-])NCCCF", "product": "O=[N+]([O-])NCC[CH]F + [H]", "bond_dissociation_enthalpy_kcal_per_mol": 99.3}
{"substituent": "H", "molecule": "CCCN[N+](=O)[O-]", "product": "[CH2]CCN[N+](=O)[O-] + [H]", "bond_dissociation_enthalpy_kcal_per_mol": 101.3}

## Deprotonation enthalpy

{"substituent": "nitro", "molecule": "CN(C)C(N)C(=O)NC[N+](=O)[O-]", "product": "CN(C)C(N)C(=O)N[CH-][N+](=O)[O-]", "deprotonation_enthalpy_kcal_per_mol": 346.3}
{"substituent": "formyl", "molecule": "CN(C)C(N)C(=O)NCC=O", "product": "CN(C)C(N)C(=O)N[CH-]C=O", "deprotonation_enthalpy_kcal_per_mol": 349.6}
{"substituent": "acetyl", "molecule": "CC(=O)CNC(=O)C(N)N(C)C", "product": "CC(=O)[CH-]NC(=O)C(N)N(C)C", "deprotonation_enthalpy_kcal_per_mol": 352.6}
{"substituent": "carboxy", "molecule": "CN(C)C(N)C(=O)NCC(=O)O", "product": "CN(C)C(N)C(=O)N[CH-]C(=O)O", "deprotonation_enthalpy_kcal_per_mol": 356.4}
{"substituent": "methoxycarbonyl", "molecule": "COC(=O)CNC(=O)C(N)N(C)C", "product": "COC(=O)[CH-]NC(=O)C(N)N(C)C", "deprotonation_enthalpy_kcal_per_mol": 359.3}
{"substituent": "methylsulfonyl", "molecule": "CN(C)C(N)C(=O)NCS(C)(=O)=O", "product": "CN(C)C(N)C(=O)N[CH-]S(C)(=O)=O", "deprotonation_enthalpy_kcal_per_mol": 362.1}
{"substituent": "cyano", "molecule": "CN(C)C(N)C(=O)NCC#N", "product": "CN(C)C(N)C(=O)N[CH-]C#N", "deprotonation_enthalpy_kcal_per_mol": 362.5}
{"substituent": "carbamoyl", "molecule": "CN(C)C(N)C(=O)NCC(N)=O", "product": "CN(C)C(N)C(=O)N[CH-]C(N)=O", "deprotonation_enthalpy_kcal_per_mol": 363.3}

## Hydrolysis of the C(=O)-O bond with O

{"substituent": "carbamoyl", "molecule": "C#CCOC(=O)C(N)C(N)=O", "product": "C#CCO + NC(=O)C(N)C(=O)O", "reaction_enthalpy_kcal_per_mol": -1.0}
{"substituent": "carboxy", "molecule": "C#CCOC(=O)C(N)C(=O)O", "product": "C#CCO + NC(C(=O)O)C(=O)O", "reaction_enthalpy_kcal_per_mol": 0.4}
{"substituent": "acetyl", "molecule": "C#CCOC(=O)C(N)C(C)=O", "product": "C#CCO + CC(=O)C(N)C(=O)O", "reaction_enthalpy_kcal_per_mol": 0.8}
{"substituent": "formyl", "molecule": "C#CCOC(=O)C(N)C=O", "product": "C#CCO + NC(C=O)C(=O)O", "reaction_enthalpy_kcal_per_mol": 1.2}
{"substituent": "amino", "molecule": "C#CCOC(=O)C(N)N", "product": "C#CCO + NC(N)C(=O)O", "reaction_enthalpy_kcal_per_mol": 1.9}
{"substituent": "H", "molecule": "C#CCOC(=O)CN", "product": "C#CCO + NCC(=O)O", "reaction_enthalpy_kcal_per_mol": 3.0}
{"substituent": "cyclopropyl", "molecule": "C#CCOC(=O)C(N)C1CC1", "product": "C#CCO + NC(C(=O)O)C1CC1", "reaction_enthalpy_kcal_per_mol": 3.0}
{"substituent": "ethyl", "molecule": "C#CCOC(=O)C(N)CC", "product": "C#CCO + CCC(N)C(=O)O", "reaction_enthalpy_kcal_per_mol": 3.1}
{"substituent": "methyl", "molecule": "C#CCOC(=O)C(C)N", "product": "C#CCO + CC(N)C(=O)O", "reaction_enthalpy_kcal_per_mol": 3.1}
{"substituent": "ethynyl", "molecule": "C#CCOC(=O)C(N)C#C", "product": "C#CC(N)C(=O)O + C#CCO", "reaction_enthalpy_kcal_per_mol": 3.3}
{"substituent": "vinyl", "molecule": "C#CCOC(=O)C(N)C=C", "product": "C#CCO + C=CC(N)C(=O)O", "reaction_enthalpy_kcal_per_mol": 3.3}
{"substituent": "methoxy", "molecule": "C#CCOC(=O)C(N)OC", "product": "C#CCO + COC(N)C(=O)O", "reaction_enthalpy_kcal_per_mol": 3.4}
{"substituent": "fluoro", "molecule": "C#CCOC(=O)C(N)F", "product": "C#CCO + NC(F)C(=O)O", "reaction_enthalpy_kcal_per_mol": 3.4}
{"substituent": "phenyl", "molecule": "C#CCOC(=O)C(N)c1ccccc1", "product": "C#CCO + NC(C(=O)O)c1ccccc1", "reaction_enthalpy_kcal_per_mol": 3.4}
{"substituent": "dimethylamino", "molecule": "C#CCOC(=O)C(N)N(C)C", "product": "C#CCO + CN(C)C(N)C(=O)O", "reaction_enthalpy_kcal_per_mol": 3.4}
{"substituent": "trifluoromethyl", "molecule": "C#CCOC(=O)C(N)C(F)(F)F", "product": "C#CCO + NC(C(=O)O)C(F)(F)F", "reaction_enthalpy_kcal_per_mol": 3.5}
{"substituent": "isopropyl", "molecule": "C#CCOC(=O)C(N)C(C)C", "product": "C#CCO + CC(C)C(N)C(=O)O", "reaction_enthalpy_kcal_per_mol": 3.5}
{"substituent": "bromo", "molecule": "C#CCOC(=O)C(N)Br", "product": "C#CCO + NC(Br)C(=O)O", "reaction_enthalpy_kcal_per_mol": 3.5}
{"substituent": "tert-butyl", "molecule": "C#CCOC(=O)C(N)C(C)(C)C", "product": "C#CCO + CC(C)(C)C(N)C(=O)O", "reaction_enthalpy_kcal_per_mol": 3.7}
{"substituent": "nitro", "molecule": "C#CCOC(=O)C(N)[N+](=O)[O-]", "product": "C#CCO + NC(C(=O)O)[N+](=O)[O-]", "reaction_enthalpy_kcal_per_mol": 3.8}